Calculated molecules in contact (gas phase, best geometry found, against the relaxed molecules far apart, ±0.1 kcal/mol)

{"pair": "C=CC(=O)CC with chloroform, ClC(Cl)Cl", "energy_gained_on_contact_kcal_per_mol": 5.8}